**Tautomers (calculated, isolated molecules, 298.15 K, ±3 kJ/mol)**

tautomer A	tautomer B	ΔH (A to B) (kJ/mol)	ΔG (A to B) (kJ/mol)
CSc1ncc(C)[nH]1	CSc1nc(C)c[nH]1	-2	-3
CN(C)C=C(O)NCc1ccccc1	CN(C)CC(=O)NCc1ccccc1	-96	-94
CN(C)CC(O)=NCc1ccccc1	CN(C)CC(=O)NCc1ccccc1	-58	-59